Isomers (computed, gas phase, 298.15 K):

C10H12ClN (±0.5 kcal/mol)

{"isomer": "NCc1cccc(Cl)c1C1CC1", "relative_enthalpy_kcal_per_mol": 18.7}
{"isomer": "CC[C@@H]1N[C@@H]1c1ccc(Cl)cc1", "relative_enthalpy_kcal_per_mol": 16.6}
{"isomer": "C/N=C(\\Cl)Cc1ccc(C)cc1", "relative_enthalpy_kcal_per_mol": 0.0}

C8H15NO4 (±0.6 kcal/mol)

{"isomer": "CC(C)(C)[C@@H](O)CC(=O)C[N+](=O)[O-]", "relative_enthalpy_kcal_per_mol": 69.9}
{"isomer": "COC(CNC(C)=O)(OC)[C@@H]1CO1", "relative_enthalpy_kcal_per_mol": 46.5}
{"isomer": "COC(=O)CC(=O)C[C@@H](O)N(C)C", "relative_enthalpy_kcal_per_mol": 17.5}
{"isomer": "COCCN(C)C(=O)COC(C)=O", "relative_enthalpy_kcal_per_mol": 14.3}
{"isomer": "CN(C)CC(=O)OC(=O)CCCO", "relative_enthalpy_kcal_per_mol": 13.9}
{"isomer": "COC(CCC(C)=O)(OC)C(N)=O", "relative_enthalpy_kcal_per_mol": 12.5}
{"isomer": "COCCC(=O)N(C)CCC(=O)O", "relative_enthalpy_kcal_per_mol": 5.8}
{"isomer": "COC(=O)CN(C)C(=O)CCCO", "relative_enthalpy_kcal_per_mol": 5.2}
{"isomer": "COC(=O)CC(=O)N(C)CCCO", "relative_enthalpy_kcal_per_mol": 4.4}
{"isomer": "COCCN(C)C(=O)CCC(=O)O", "relative_enthalpy_kcal_per_mol": 3.2}
{"isomer": "CC(=O)OCC(=O)N(C)CCCO", "relative_enthalpy_kcal_per_mol": 1.1}
{"isomer": "COC(=O)CC(=O)O[C@@H](C)CCN", "relative_enthalpy_kcal_per_mol": 0.0}

C14H16O (±0.2 kcal/mol)

{"isomer": "Cc1ccc(/C=C(/C2CC2)[C@@H]2CO2)cc1", "relative_enthalpy_kcal_per_mol": 0.1}
{"isomer": "Cc1ccc(/C=C(\\C2CC2)[C@@H]2CO2)cc1", "relative_enthalpy_kcal_per_mol": 0.0}

C11H10FNO2 (±0.7 kcal/mol)

{"isomer": "C=C/C=N/OC(=O)Cc1ccc(F)cc1", "relative_enthalpy_kcal_per_mol": 56.3}
{"isomer": "N#C[C@@H](CC(=O)O)Cc1ccc(F)cc1", "relative_enthalpy_kcal_per_mol": 0.0}

C16H27F3N2OS (±1 kcal/mol)

{"isomer": "CC(C)C[C@@H]1C[C@@H](CS[C@@H]2[C@@H]3CCN[C@H](C(F)(F)F)C[C@@H]32)ON1", "relative_enthalpy_kcal_per_mol": 83.0}
{"isomer": "C[C@@](CCN)(CC(N)=O)C[C@@H]1C[C@]2(C(F)(F)F)CCCC[C@@H]2S1", "relative_enthalpy_kcal_per_mol": 0.0}

C12H7N9OS (±0.3 kcal/mol)

{"isomer": "C#CN(C(=O)c1nnns1)c1cn[nH]c1/N=C\\c1cccnn1", "relative_enthalpy_kcal_per_mol": 1.9}
{"isomer": "C#CN(C(=O)c1nnns1)c1cn[nH]c1/N=C/c1cccnn1", "relative_enthalpy_kcal_per_mol": 0.0}

C7H9ClO3 (±0.2 kcal/mol)

{"isomer": "O=C1OC[C@@H](CCl)[C@H]1[C@H]1CO1", "relative_enthalpy_kcal_per_mol": 1.4}
{"isomer": "O=C1OC[C@@H](CCl)[C@H]1[C@@H]1CO1", "relative_enthalpy_kcal_per_mol": 0.8}
{"isomer": "O=C1OC[C@@H](CCl)[C@@H]1[C@H]1CO1", "relative_enthalpy_kcal_per_mol": 0.3}
{"isomer": "O=C1OC[C@@H](CCl)[C@@H]1[C@@H]1CO1", "relative_enthalpy_kcal_per_mol": 0.0}

C10H9F3N4O5 (±0.3 kcal/mol)

{"isomer": "CO[C@@H](O/N=C(/F)c1nonc1C#N)OC(F)(F)CC(C)=O", "relative_enthalpy_kcal_per_mol": 4.1}
{"isomer": "CO[C@@H](O/N=C(\\F)c1nonc1C#N)OC(F)(F)CC(C)=O", "relative_enthalpy_kcal_per_mol": 0.0}